Computed vibrations (isolated molecules, harmonic)

OCCc1cc2scnc2c(CCO)n1, C10H12N2O2S:

Vibrational wavenumbers, cm⁻¹: 35, 38, 92, 110, 118, 152, 190, 211, 227, 257, 287, 347, 412, 441, 448, 478, 493, 534, 549, 563, 577, 614, 674, 700, 777, 788, 827, 848, 868, 879, 889, 904, 918, 958, 1025, 1068, 1076, 1103, 1106, 1139, 1207, 1214, 1229, 1233, 1249, 1267, 1306, 1330, 1363, 1385, 1393, 1396, 1431, 1440, 1455, 1463, 1466, 1480, 1508, 1516, 1524, 1583, 1628, 2995, 3017, 3042, 3047, 3084, 3095, 3102, 3107, 3207, 3223, 3725, 3793
Zero-point energy: 563.6 kJ/mol
Entropy at 298.15 K (vibrations below 60 cm^-1 counted as 60): 487.2 J/(mol K)
Rotational constants (GHz): 0.783, 0.403, 0.282

OCCc1ccc(/C=C/c2ccc3ccnnc3n2)nc1, C16H14N4O:

Vibrational wavenumbers, cm⁻¹: 21, 27, 42, 52, 61, 94, 142, 157, 160, 172, 207, 254, 300, 325, 329, 376, 394, 406, 417, 462, 478, 497, 517, 529, 554, 578, 608, 641, 654, 708, 749, 775, 785, 811, 816, 831, 847, 871, 878, 884, 911, 946, 964, 968, 984, 985, 990, 997, 1011, 1043, 1053, 1056, 1093, 1105, 1151, 1162, 1184, 1192, 1206, 1218, 1226, 1242, 1280, 1289, 1293, 1329, 1334, 1356, 1364, 1389, 1393, 1420, 1425, 1427, 1457, 1483, 1513, 1522, 1529, 1559, 1602, 1629, 1642, 1650, 1692, 3013, 3045, 3099, 3110, 3155, 3173, 3178, 3182, 3186, 3186, 3197, 3203, 3214, 3823
Zero-point energy: 720.4 kJ/mol
Entropy at 298.15 K (vibrations below 60 cm^-1 counted as 60): 565.2 J/(mol K)
Rotational constants (GHz): 1.180, 0.095, 0.090

OCCc1ccc(CCO)nc1, C9H13NO2:

Vibrational wavenumbers, cm⁻¹: 22, 46, 69, 114, 153, 181, 223, 300, 324, 342, 370, 415, 435, 451, 561, 573, 639, 655, 715, 770, 828, 840, 880, 888, 946, 960, 969, 992, 1047, 1057, 1077, 1094, 1105, 1152, 1188, 1215, 1224, 1230, 1238, 1261, 1284, 1331, 1365, 1379, 1388, 1400, 1421, 1432, 1461, 1475, 1484, 1514, 1515, 1531, 1610, 1653, 3002, 3011, 3035, 3046, 3084, 3098, 3100, 3111, 3163, 3171, 3196, 3714, 3821
Zero-point energy: 558.3 kJ/mol
Entropy at 298.15 K (vibrations below 60 cm^-1 counted as 60): 449.1 J/(mol K)
Rotational constants (GHz): 2.119, 0.456, 0.408

OCCc1ccc(Cc2cnsn2)c2ncccc12, C14H13N3OS:

Vibrational wavenumbers, cm⁻¹: 18, 32, 44, 62, 71, 130, 136, 172, 204, 208, 256, 324, 336, 356, 358, 424, 454, 473, 500, 510, 524, 536, 556, 592, 643, 673, 691, 708, 746, 769, 809, 814, 832, 835, 845, 865, 884, 911, 927, 943, 967, 972, 998, 1000, 1014, 1054, 1072, 1086, 1103, 1159, 1162, 1170, 1206, 1222, 1231, 1245, 1273, 1282, 1324, 1341, 1362, 1367, 1387, 1397, 1398, 1423, 1434, 1439, 1474, 1493, 1508, 1517, 1528, 1545, 1629, 1642, 1652, 3014, 3050, 3078, 3101, 3108, 3136, 3163, 3174, 3189, 3198, 3214, 3235, 3810
Zero-point energy: 656.2 kJ/mol
Entropy at 298.15 K (vibrations below 60 cm^-1 counted as 60): 535.9 J/(mol K)
Rotational constants (GHz): 0.688, 0.196, 0.168